Calculated tautomeric equilibria (isolated molecules, 298.15 K, machine-learned potential, ±1.7 kJ/mol)

tautomer A: tautomer B; ΔH (A to B) (kJ/mol); ΔG (A to B) (kJ/mol)
C#CC1=NCC(=O)C=N1: C#Cc1ncc(O)cn1; -88.8; -86.0